## Bonds broken and formed, calculated (isolated molecules, 298.15 K, bond dissociation enthalpies in kJ/mol, ±2 kJ/mol)

C#CC=NC(C)=O + hydrogen peroxide (OO) → C#CC=NO + acetic acid (CC(=O)O)
Broken: N-C in C#CC=NC(C)=O 324, O-O in hydrogen peroxide (OO) 210
Formed: N-O in C#CC=NO 269, C-O in acetic acid (CC(=O)O) 457
ΔH = 534 - 726 = -192 kJ/mol

CC(=O)NCCCNC(C)=O + hydrogen fluoride (F) → CC(=O)NF + CCCNC(C)=O
Broken: N-C in CC(=O)NCCCNC(C)=O 421, F-H in hydrogen fluoride (F) 570
Formed: N-F in CC(=O)NF 301, C-H in CCCNC(C)=O 424
ΔH = 991 - 725 = 266 kJ/mol

CC(C)c1c[nH]c(C(C)C)n1 + hydrogen chloride (Cl) → CC(C)c1nc(C(C)(C)Cl)c[nH]1 + hydrogen ([H][H])
Broken: C-H in CC(C)c1c[nH]c(C(C)C)n1 363, Cl-H in hydrogen chloride (Cl) 431
Formed: C-Cl in CC(C)c1nc(C(C)(C)Cl)c[nH]1 312, H-H in hydrogen ([H][H]) 435
ΔH = 794 - 747 = 47 kJ/mol